**Calculated reaction energies (gas phase, 298.15 K, ±2 to 6 kJ/mol)**

reaction                                                                                                                            type                                                   ΔH (kJ/mol)  Gibbs energy of reaction (kJ/mol)
NCC1CN1C(F)(F)F + chlorine, ClCl -> NCC1(Cl)CN1C(F)(F)F + hydrogen chloride, Cl                                                     chlorination of a saturated carbon                     -109.2       -106.5
NCC1CN1C(F)(F)F + chlorine, ClCl -> NC(Cl)C1CN1C(F)(F)F + hydrogen chloride, Cl                                                     chlorination of a saturated carbon                     -139.0       -136.1
NCC1CN1C(F)(F)F + methane, C -> CC1CN1C(F)(F)F + methylamine, CN                                                                    exchange of groups with methane                        21.5         12.4
NCC1CNC(C(=O)Nc2cnnc(CSc3ccncc3)c2)C1 + nitric acid, O[N+](=O)[O-] -> NCC1CNC(C(=O)Nc2cnnc(CSc3ccncc3[N+](=O)[O-])c2)C1 + water, O  nitration of the aromatic ring with nitric acid        -90.3        -87.5
NCC1CNC(C(=O)Nc2cnnc(CSc3ccncc3)c2)C1 + water, O -> NCC1CNC(C(=O)O)C1 + Nc1cnnc(CSc2ccncc2)c1                                       hydrolysis of the C(=O)-N bond                         24.4         8.0
NCC1CNC(C(=O)Nc2cnnc(CSc3ccncc3)c2)C1 + chlorine, ClCl -> NCC1CNC(C(=O)Nc2cnnc(CSc3ccnc(Cl)c3)c2)C1 + hydrogen chloride, Cl         chlorination of the aromatic ring                      -122.7       -122.1
NCC1CNC(C(=O)Nc2cnnc(CSc3ccncc3)c2)C1 + methane, C -> CSc1ccncc1 + Cc1cc(NC(=O)C2CC(CN)CN2)cnn1                                     exchange of groups with methane                        18.8         -4.5
NCC1CNC(C(=O)Nc2cnnc(CSc3ccncc3)c2)C1 + chlorine, ClCl -> NCC1CNC(C(=O)Nc2cc(CSc3ccncc3)nnc2Cl)C1 + hydrogen chloride, Cl           chlorination of the aromatic ring                      -116.9       -117.4
NCC1CNC(C(=O)Nc2cnnc(CSc3ccncc3)c2)C1 + chlorine, ClCl -> NCC1CNC(C(=O)Nc2cnnc(C(Cl)Sc3ccncc3)c2)C1 + hydrogen chloride, Cl         chlorination of a saturated carbon                     -101.8       -94.6
NCC1CNC(C(=O)Nc2cnnc(CSc3ccncc3)c2)C1 + hydrogen peroxide, OO -> NCC1CNC(C(=O)Nc2cnnc(CS(=O)c3ccncc3)c2)C1 + water, O               oxidation of the sulfur atom with hydrogen peroxide    -198.3       -197.3
NCC1CNC(C(=O)Nc2cnnc(CSc3ccncc3)c2)C1 + methane, C -> CC1CNC(C(=O)Nc2cnnc(CSc3ccncc3)c2)C1 + methylamine, CN                        exchange of groups with methane                        34.3         19.9
NCC1CNCNC1 + methane, C -> CC1CNCNC1 + methylamine, CN                                                                              exchange of groups with methane                        16.1         8.5
NCC1CNCNC1 + chlorine, ClCl -> NC(Cl)C1CNCNC1 + hydrogen chloride, Cl                                                               chlorination of a saturated carbon                     -151.3       -147.1
NCC1CNCNC1 + chlorine, ClCl -> NCC1CNCNC1Cl + hydrogen chloride, Cl                                                                 chlorination of a saturated carbon                     -155.9       -152.0
NCC1COCNC1F + chlorine, ClCl -> NCC1COC(Cl)NC1F + hydrogen chloride, Cl                                                             chlorination of a saturated carbon                     -134.5       -131.9
NCC1COCNC1F + methane, C -> CC1COCNC1F + methylamine, CN                                                                            exchange of groups with methane                        16.5         9.1
NCC1COCNC1F + chlorine, ClCl -> NC(Cl)C1COCNC1F + hydrogen chloride, Cl                                                             chlorination of a saturated carbon                     -151.1       -145.8
NCC1NC([N+](=O)[O-])CCC1(CCO)C(N)=O -> NCC1NC([N+](=O)[O-])CCC1(CC=O)C(N)=O + hydrogen, [H][H]                                      loss of hydrogen from the alcohol                      87.8         49.3
NCC1NC([N+](=O)[O-])CCC1(CCO)C(N)=O + methane, C -> CC1NC([N+](=O)[O-])CCC1(CCO)C(N)=O + methylamine, CN                            exchange of groups with methane                        44.2         34.9
NCC1NC([N+](=O)[O-])CCC1(CCO)C(N)=O + 3 hydrogen, [H][H] -> NCC1NC(N)CCC1(CCO)C(N)=O + 2 water, O                                   reduction of the nitro group with hydrogen             -407.5       -389.4
NCC1NC([N+](=O)[O-])CCC1(CCO)C(N)=O + chlorine, ClCl -> NC(=O)C1(CCO)CCC([N+](=O)[O-])NC1C(N)Cl + hydrogen chloride, Cl             chlorination of a saturated carbon                     -108.1       -108.2
NCC1NC([N+](=O)[O-])CCC1(CCO)C(N)=O + water, O -> ammonia, N + NCC1NC([N+](=O)[O-])CCC1(CCO)C(=O)O                                  hydrolysis of the C(=O)-N bond                         34.9         35.2
NCC1NC([N+](=O)[O-])CCC1(CCO)C(N)=O + chlorine, ClCl -> NCC1NC([N+](=O)[O-])CCC1(CC(O)Cl)C(N)=O + hydrogen chloride, Cl             chlorination of a saturated carbon                     -104.9       -100.1
NCC1NC([N+](=O)[O-])CCC1(CCO)C(N)=O -> C=CC1(C(N)=O)CCC([N+](=O)[O-])NC1CN + water, O                                               loss of water                                          60.9         10.3
NCC1NC([N+](=O)[O-])CCC1(CCO)C(N)=O + methane, C -> CC1(CCO)CCC([N+](=O)[O-])NC1CN + formamide, NC=O                                exchange of groups with methane                        65.0         50.6
NCC1NCC(F)C1OCCl + water, O -> NCC1NCC(F)C1OCO + hydrogen chloride, Cl                                                              exchange of chlorine for hydroxyl                      -2.9         1.9
NCC1NCC(F)C1OCCl + methane, C -> CC1NCC(F)C1OCCl + methylamine, CN                                                                  exchange of groups with methane                        25.1         13.8
NCC1NCC(F)C1OCCl + chlorine, ClCl -> NCC1NC(Cl)C(F)C1OCCl + hydrogen chloride, Cl                                                   chlorination of a saturated carbon                     -130.5       -127.7
NCC1NCC(F)C1OCCl + chlorine, ClCl -> NCC1NCC(F)C1OC(Cl)Cl + hydrogen chloride, Cl                                                   chlorination of a saturated carbon                     -109.4       -107.9
NCC1NCC1NCNO + chlorine, ClCl -> NC(Cl)C1NCC1NCNO + hydrogen chloride, Cl                                                           chlorination of a saturated carbon                     -150.0       -145.7
NCC1NCC1NCNO + chlorine, ClCl -> NCC1NCC1NC(Cl)NO + hydrogen chloride, Cl                                                           chlorination of a saturated carbon                     -141.0       -136.7
NCC1NCC1NCNO + methane, C -> CC1NCC1NCNO + methylamine, CN                                                                          exchange of groups with methane                        16.8         10.4
NCC1NCCCN1 + chlorine, ClCl -> NCC1NCCC(Cl)N1 + hydrogen chloride, Cl                                                               chlorination of a saturated carbon                     -152.3       -149.3
NCC1NCCCN1 + methane, C -> CC1NCCCN1 + methylamine, CN                                                                              exchange of groups with methane                        22.6         14.2
NCC1NCCCN1 + chlorine, ClCl -> NCC1(Cl)NCCCN1 + hydrogen chloride, Cl                                                               chlorination of a saturated carbon                     -155.9       -152.3
NCC1NCNC2CCC12 + hydrogen, [H][H] -> CC1NCNC(CN)C1C                                                                                 opening of the four-membered ring with hydrogen        -149.3       -118.5
NCC1NCNC2CCC12 + chlorine, ClCl -> NCC1NCNC2CC(Cl)C12 + hydrogen chloride, Cl                                                       chlorination of a saturated carbon                     -138.4       -134.6
NCC1NCNC2CCC12 + methane, C -> CC1NCNC2CCC12 + methylamine, CN                                                                      exchange of groups with methane                        22.1         14.1
NCC1NCNC2CCC12 + hydrogen, [H][H] -> CCC1CNCNC1CN                                                                                   opening of the four-membered ring with hydrogen        -133.9       -104.2
NCC1NCNC2CCC12 + chlorine, ClCl -> NCC1NCNC2C(Cl)CC12 + hydrogen chloride, Cl                                                       chlorination of a saturated carbon                     -132.4       -130.3
NCC1NCNCC1C=O + methane, C -> CC1NCNCC1C=O + methylamine, CN                                                                        exchange of groups with methane                        21.2         11.6
NCC1NCNCC1C=O + chlorine, ClCl -> NC(Cl)C1NCNCC1C=O + hydrogen chloride, Cl                                                         chlorination of a saturated carbon                     -143.5       -138.9
NCC1NCNCC1C=O + methylamine, CN -> CN=CC1CNCNC1CN + water, O                                                                        imine formation with methylamine                       -21.9        -14.2
NCC1NCNCC1C=O + methane, C -> formaldehyde, C=O + CC1CNCNC1CN                                                                       exchange of groups with methane                        40.1         36.3
NCC1NCNCC1C=O + hydrogen cyanide, C#N -> N#CC(O)C1CNCNC1CN                                                                          addition of hydrogen cyanide to the carbonyl group     -62.5        -10.0
NCC1NCNCC1C=O + hydrogen, [H][H] -> NCC1NCNCC1CO                                                                                    hydrogenation of the C=O bond                          -71.6        -33.1
NCC1NCNCC1C=O + methanol, CO -> COC(O)C1CNCNC1CN                                                                                    addition of methanol to the carbonyl group             -41.0        13.3
NCC1NCNCC1C=O + hydrogen peroxide, OO -> NCC1NCNCC1C(=O)O + water, O                                                                oxidation of the C(=O)-H group with hydrogen peroxide  -370.9       -361.8